**Enthalpies of homolysis (computed, gas phase, 298.15 K, from a machine-learned potential, ±0.5 kcal/mol)**

**OCCc1ncccn1**

| bond | radicals formed | enthalpy of homolysis (kcal/mol) |
| --- | --- | --- |
| C-C | [CH2]O + [CH2]c1ncccn1 | 79.6 |
| C-H | OC[CH]c1ncccn1 + hydrogen atom ([H]) | 91.0 |
| C-H | O[CH]Cc1ncccn1 + hydrogen atom ([H]) | 94.1 |
| C-O | hydroxyl radical ([OH]) + [CH2]Cc1ncccn1 | 97.3 |
| C-C | [CH2]CO + [c]1ncccn1 | 104.7 |
| C-H | OCCc1n[c]ccn1 + hydrogen atom ([H]) | 106.4 |
| O-H | [O]CCc1ncccn1 + hydrogen atom ([H]) | 107.6 |
| C-H | OCCc1nc[c]cn1 + hydrogen atom ([H]) | 114.9 |

**OCc1ccnc(S)n1**

| bond | radicals formed | enthalpy of homolysis (kcal/mol) |
| --- | --- | --- |
| C-H | O[CH]c1ccnc(S)n1 + hydrogen atom ([H]) | 78.8 |
| C-O | hydroxyl radical ([OH]) + [CH2]c1ccnc(S)n1 | 85.0 |
| C-S | OCc1ccn[c]n1 + sulfanyl radical ([SH]) | 87.5 |
| S-H | OCc1ccnc([S])n1 + hydrogen atom ([H]) | 89.8 |
| C-C | [CH2]O + Sc1n[c]ccn1 | 97.6 |
| O-H | [O]Cc1ccnc(S)n1 + hydrogen atom ([H]) | 106.4 |
| C-H | OCc1c[c]nc(S)n1 + hydrogen atom ([H]) | 107.8 |
| C-H | OCc1[c]cnc(S)n1 + hydrogen atom ([H]) | 115.4 |

**OCc1ncccn1**

| bond | radicals formed | enthalpy of homolysis (kcal/mol) |
| --- | --- | --- |
| C-H | O[CH]c1ncccn1 + hydrogen atom ([H]) | 80.0 |
| C-O | hydroxyl radical ([OH]) + [CH2]c1ncccn1 | 85.8 |
| C-C | [CH2]O + [c]1ncccn1 | 100.1 |
| C-H | OCc1n[c]ccn1 + hydrogen atom ([H]) | 106.8 |
| O-H | [O]Cc1ncccn1 + hydrogen atom ([H]) | 109.3 |
| C-H | OCc1nc[c]cn1 + hydrogen atom ([H]) | 115.1 |

**Oc1ccnc(S)n1**

| bond | radicals formed | enthalpy of homolysis (kcal/mol) |
| --- | --- | --- |
| C-S | Oc1ccn[c]n1 + sulfanyl radical ([SH]) | 87.5 |
| S-H | Oc1ccnc([S])n1 + hydrogen atom ([H]) | 89.8 |
| O-H | [O]c1ccnc(S)n1 + hydrogen atom ([H]) | 102.9 |
| C-H | Oc1c[c]nc(S)n1 + hydrogen atom ([H]) | 108.2 |
| C-O | hydroxyl radical ([OH]) + Sc1n[c]ccn1 | 116.6 |
| C-H | Oc1[c]cnc(S)n1 + hydrogen atom ([H]) | 116.9 |

**Oc1ncccn1**

| bond | radicals formed | enthalpy of homolysis (kcal/mol) |
| --- | --- | --- |
| O-H | [O]c1ncccn1 + hydrogen atom ([H]) | 103.9 |
| C-H | Oc1n[c]ccn1 + hydrogen atom ([H]) | 107.0 |
| C-H | Oc1nc[c]cn1 + hydrogen atom ([H]) | 116.0 |
| C-O | hydroxyl radical ([OH]) + [c]1ncccn1 | 118.0 |

**[SiH3]c1ncccn1**

| bond | radicals formed | enthalpy of homolysis (kcal/mol) |
| --- | --- | --- |
| Si-H | [SiH2]c1ncccn1 + hydrogen atom ([H]) | 90.2 |
| C-Si | [SiH3] + [c]1ncccn1 | 91.6 |
| C-H | [SiH3]c1n[c]ccn1 + hydrogen atom ([H]) | 106.1 |
| C-H | [SiH3]c1nc[c]cn1 + hydrogen atom ([H]) | 113.6 |